Calculated conformers (isolated molecules, atoms numbered as in the SMILES, hydrogens last, ±0.4 kJ/mol)

C=CC/N=C\CS:

conformer: shape | energy above the lowest (kJ/mol)
- 1: C1-C2-C3-N4 -126°; C2-C3-N4-C5 87°; N4-C5-C6-S7 -110°; C5-C6-S7-H16 64° | 0.0
- 2: C1-C2-C3-N4 7°; C2-C3-N4-C5 -90°; N4-C5-C6-S7 -106°; C5-C6-S7-H16 56° | 0.6
- 3: C1-C2-C3-N4 129°; C2-C3-N4-C5 -93°; N4-C5-C6-S7 -106°; C5-C6-S7-H16 58° | 2.0
- 4: C1-C2-C3-N4 1°; C2-C3-N4-C5 169°; N4-C5-C6-S7 -112°; C5-C6-S7-H16 57° | 3.5
- 5: C1-C2-C3-N4 7°; C2-C3-N4-C5 -88°; N4-C5-C6-S7 -96°; C5-C6-S7-H16 -58° | 3.6

C#CC/C=C/NC(C)=O:

- 1: C2-C3-C4-C5 0°; C4-C5-N6-C7 -179°; C5-N6-C7-C8 178° | 0.0
- 2: C2-C3-C4-C5 -121°; C4-C5-N6-C7 -179°; C5-N6-C7-C8 177° | 0.6
- 3: C2-C3-C4-C5 -122°; C4-C5-N6-C7 179°; C5-N6-C7-C8 -179° | 0.6
- 4: C2-C3-C4-C5 0°; C4-C5-N6-C7 -180°; C5-N6-C7-C8 0° | 2.5
- 5: C2-C3-C4-C5 0°; C4-C5-N6-C7 -1°; C5-N6-C7-C8 -178° | 3.8

C#CC/C=C\NC(C)=O:

- 1: C2-C3-C4-C5 45°; C4-C5-N6-C7 177°; C5-N6-C7-C8 176° | 0.0
- 2: C2-C3-C4-C5 -48°; C4-C5-N6-C7 -176°; C5-N6-C7-C8 -179° | 0.1
- 3: C2-C3-C4-C5 -112°; C4-C5-N6-C7 -178°; C5-N6-C7-C8 0° | 12.7
- 4: C2-C3-C4-C5 145°; C4-C5-N6-C7 53°; C5-N6-C7-C8 172° | 16.6
- 5: C2-C3-C4-C5 -128°; C4-C5-N6-C7 54°; C5-N6-C7-C8 169° | 25.0

CO[C@H](CN(C)[C@H]1CCc2cncc(C)c21)c1ccncc1:

- 1: C1-O2-C3-C4 -161°; O2-C3-C4-N5 -74°; C3-C4-N5-C6 81°; C4-N5-C7-C8 -53°; O2-C3-C17-C18 20° | 0.0
- 2: C1-O2-C3-C4 -168°; O2-C3-C4-N5 74°; C3-C4-N5-C6 -82°; C4-N5-C7-C8 72°; O2-C3-C17-C18 38° | 11.1
- 3: C1-O2-C3-C4 -166°; O2-C3-C4-N5 -64°; C3-C4-N5-C6 -112°; C4-N5-C7-C8 71°; O2-C3-C17-C18 30° | 11.6
- 4: C1-O2-C3-C4 -167°; O2-C3-C4-N5 85°; C3-C4-N5-C6 174°; C4-N5-C7-C8 -47°; O2-C3-C17-C18 -146° | 13.4
- 5: C1-O2-C3-C4 -166°; O2-C3-C4-N5 69°; C3-C4-N5-C6 -134°; C4-N5-C7-C8 -153°; O2-C3-C17-C18 -144° | 15.8

CO[C@H](CN(C)[C@@H]1CCc2cncc(C)c21)c1ccncc1:

- 1: C1-O2-C3-C4 -171°; O2-C3-C4-N5 -179°; C3-C4-N5-C6 -80°; C4-N5-C7-C8 54°; O2-C3-C17-C18 50° | 0.0
- 2: C1-O2-C3-C4 -169°; O2-C3-C4-N5 -169°; C3-C4-N5-C6 169°; C4-N5-C7-C8 -65°; O2-C3-C17-C18 57° | 11.5
- 3: C1-O2-C3-C4 -79°; O2-C3-C4-N5 -64°; C3-C4-N5-C6 -99°; C4-N5-C7-C8 55°; O2-C3-C17-C18 -160° | 11.7
- 4: C1-O2-C3-C4 -164°; O2-C3-C4-N5 -66°; C3-C4-N5-C6 91°; C4-N5-C7-C8 154°; O2-C3-C17-C18 -159° | 13.2
- 5: C1-O2-C3-C4 -167°; O2-C3-C4-N5 79°; C3-C4-N5-C6 -78°; C4-N5-C7-C8 60°; O2-C3-C17-C18 -148° | 13.4

CSc1cc(NC(=O)[C@H]2C[C@H](Cl)SC[C@H]2CO)ccc1C#N:

- 1: C1-S2-C3-C4 1°; C4-C5-N6-C7 -161°; C5-N6-C7-O8 -7°; N6-C7-C9-C10 148°; C14-C15-C16-O17 173°; C7 on C9 axial; Cl12 on C11 equatorial; C16 on C15 equatorial; hydrogen bond N6-H···O17 2.06 Å | 0.0
- 2: C1-S2-C3-C4 124°; C4-C5-N6-C7 20°; C5-N6-C7-O8 -7°; N6-C7-C9-C10 148°; C14-C15-C16-O17 173°; C7 on C9 axial; Cl12 on C11 equatorial; C16 on C15 equatorial; hydrogen bond N6-H···O17 2.06 Å | 4.4
- 3: C1-S2-C3-C4 -121°; C4-C5-N6-C7 -173°; C5-N6-C7-O8 -4°; N6-C7-C9-C10 145°; C14-C15-C16-O17 -160°; C7 on C9 equatorial; Cl12 on C11 axial; C16 on C15 axial; hydrogen bond O17-H···O8 2.08 Å | 5.4
- 4: C1-S2-C3-C4 120°; C4-C5-N6-C7 20°; C5-N6-C7-O8 -5°; N6-C7-C9-C10 148°; C14-C15-C16-O17 -179°; hydrogen bond N6-H···O17 2.08 Å | 13.4
- 5: C1-S2-C3-C4 121°; C4-C5-N6-C7 -177°; C5-N6-C7-O8 -4°; N6-C7-C9-C10 166°; C14-C15-C16-O17 70°; C7 on C9 equatorial; Cl12 on C11 axial; C16 on C15 axial | 16.2